**Calculated electron affinities of radicals (isolated molecules, 298.15 K, ±0.6 kcal/mol)**

| radical | anion | electron affinity (kcal/mol) |
| --- | --- | --- |
| [CH2]S(=O)(=O)CNC(=O)NCc1ccccc1 | [CH2-]S(=O)(=O)CNC(=O)NCc1ccccc1 | 62.4 |
| CS(=O)(=O)[CH]NC(=O)NCc1ccccc1 | CS(=O)(=O)[CH-]NC(=O)NCc1ccccc1 | 44.0 |
| CS(=O)(=O)C[N]C(=O)NCc1ccccc1 | CS(=O)(=O)C[N-]C(=O)NCc1ccccc1 | 79.7 |
| CS(=O)(=O)CNC(=O)[N]Cc1ccccc1 | CS(=O)(=O)CNC(=O)[N-]Cc1ccccc1 | 75.5 |
| N#C[CH]CCCC[N+](=O)[O-] | N#C[CH-]CCCC[N+](=O)[O-] | 40.9 |
| [NH]Cc1cnc(-c2ccccc2)nc1 | [NH-]Cc1cnc(-c2ccccc2)nc1 | 34.3 |